Calculated positions (Å), displacements from the relaxed shape (Å), forces (meV/Å, ±9) and work on the way back, half of force times distance (meV), distorted molecules. Atoms in the order of the SMILES, hydrogens last

**CCC[C@@](O)(C#N)[C@@H]1CO1**

C1: at (-0.972, 2.488, -0.990); moved by (0.002, -0.080, -0.034); force (-1369, 7062, 2629); work (329)
C2: at (-0.527, 1.200, -0.821); moved by (-0.002, 0.078, -0.028); force (603, -7161, -56); work (279)
C3: at (-0.570, 0.680, 0.627); moved by (-0.013, -0.013, -0.040); force (-1069, 1677, 1464); work (33)
C4: at (-0.185, -0.723, 0.965); moved by (-0.063, 0.026, 0.064); force (1942, -1080, -3981); work (203)
O5: at (-0.239, -0.974, 2.276); moved by (-0.020, 0.017, -0.014); force (767, -2814, 3057); work (53)
C6: at (-1.077, -1.685, 0.190); moved by (-0.053, -0.010, 0.018); force (6039, 6507, 5534); work (143)
N7: at (-1.684, -2.357, -0.415); moved by (0.042, 0.030, -0.006); force (-5448, -5990, -5286); work (188)
C8: at (1.296, -0.922, 0.483); moved by (-0.016, 0.048, 0.013); force (-337, -1728, -719); work (43)
C9: at (1.703, -1.793, -0.663); moved by (-0.005, 0.003, 0.005); force (189, 389, -471); work (1)
O10: at (1.749, -2.312, 0.644); moved by (-0.035, -0.012, -0.029); force (60, 759, 766); work (17)
H11: at (-0.984, 2.946, -1.959); moved by (-0.042, 0.072, 0.041); force (163, -222, -619); work (24)
H12: at (-1.976, 2.690, -0.530); moved by (0.018, -0.009, 0.069); force (528, -518, -605); work (14)
H13: at (-0.343, 3.226, -0.303); moved by (-0.011, -0.016, 0.085); force (-829, -1250, -1448); work (47)
H14: at (-1.109, 0.445, -1.393); moved by (0.063, -0.021, -0.014); force (-372, 541, 82); work (18)
H15: at (0.422, 0.969, -1.277); moved by (-0.062, -0.035, -0.086); force (889, 458, 227); work (45)
H16: at (0.085, 1.341, 1.219); moved by (-0.022, 0.023, -0.048); force (-194, -239, 84); work (3)
H17: at (-1.591, 0.760, 1.097); moved by (-0.030, -0.045, 0.020); force (705, 484, -715); work (29)
H18: at (0.169, -1.923, 2.450); moved by (0.009, -0.063, -0.008); force (-1200, 2908, -628); work (94)
H19: at (2.025, -0.180, 0.810); moved by (0.041, 0.015, -0.013); force (-354, -102, 157); work (9)
H20: at (0.934, -2.291, -1.280); moved by (-0.012, -0.032, 0.001); force (524, 559, 142); work (12)
H21: at (2.713, -1.602, -1.123); moved by (0.048, 0.010, 0.012); force (-1238, -239, 387); work (29)

Sum of the work: 1612 meV. Energy above the relaxed shape: 1577 meV

**NCC/C(Cl)=N/O**

N1: at (1.129, 0.440, 1.571); moved by (-0.035, -0.062, 0.030); force (1471, -395, -395); work (19)
C2: at (0.950, 1.209, 0.361); moved by (0.073, -0.042, 0.033); force (-3427, 2136, 812); work (157)
C3: at (0.533, 0.386, -0.828); moved by (0.115, -0.027, 0.043); force (-6115, 5489, 1027); work (404)
C4: at (-0.795, -0.205, -0.684); moved by (0.052, 0.123, -0.086); force (-1088, -6661, 1577); work (506)
Cl5: at (-2.348, 0.769, -0.357); moved by (-0.085, 0.137, -0.027); force (2428, -1344, -481); work (189)
N6: at (-0.785, -1.661, -0.540); moved by (0.067, -0.064, -0.006); force (1313, 8027, -998); work (210)
O7: at (-1.990, -2.031, -0.186); moved by (0.110, 0.102, 0.058); force (-1801, -6003, 64); work (403)
H8: at (1.979, -0.120, 1.254); moved by (0.125, 0.095, -0.105); force (-2070, -280, 1812); work (238)
H9: at (0.241, -0.013, 1.963); moved by (-0.093, -0.040, 0.093); force (2284, 350, -1368); work (177)
H10: at (0.082, 2.037, 0.611); moved by (-0.035, 0.040, 0.050); force (2192, -1820, -952); work (99)
H11: at (1.823, 1.726, -0.016); moved by (0.047, -0.069, -0.053); force (543, 318, 890); work (22)
H12: at (1.187, -0.219, -1.171); moved by (0.009, 0.108, -0.048); force (4341, -4518, -1943); work (178)
H13: at (0.251, 1.058, -1.626); moved by (-0.015, -0.003, 0.111); force (911, 941, -654); work (45)
H14: at (-1.878, -3.100, -0.298); moved by (0.045, -0.023, -0.041); force (-980, 3760, 610); work (78)

Sum of the work: 2722 meV. Energy above the relaxed shape: 2926 meV